## Heats of reaction, computed (gas phase, 298.15 K, ±3 kJ/mol)

reaction: type; heat of reaction (kJ/mol)
- CP(C)COC(=O)c1cnc(C=O)c(S(C)(=O)=O)c1NN + ClCl -> CP(CCl)COC(=O)c1cnc(C=O)c(S(C)(=O)=O)c1NN + Cl: chlorination of a saturated carbon; -102.4
- CP(C)COC(=O)c1cnc(C=O)c(S(C)(=O)=O)c1NN + OO -> CP(C)COC(=O)c1cnc(C(=O)O)c(S(C)(=O)=O)c1NN + O: oxidation of the C(=O)-H group with hydrogen peroxide; -358.4
- CP(C)COC1CCCC1[N+](=O)[O-] + ClCl -> CP(C)COC1CCCC1(Cl)[N+](=O)[O-] + Cl: chlorination of a saturated carbon; -109.9
- CP(C)COC1CCCC1[N+](=O)[O-] + ClCl -> CP(C)COC1C(Cl)CCC1[N+](=O)[O-] + Cl: chlorination of a saturated carbon; -124.7
- CP(C)COc1ccco1 + ClCl -> CP(C)COc1occc1Cl + Cl: chlorination of the aromatic ring; -103.3
- CP(C)COc1ccco1 + O[N+](=O)[O-] -> CP(C)COc1ccc([N+](=O)[O-])o1 + O: nitration of the aromatic ring with nitric acid; -111.8